Deprotonation enthalpies (calculated, gas phase, 298.15 K, ±2 kJ/mol)

**O=C(O)CC1COC(=O)C1O**

ion formed: atom; deprotonation enthalpy (kJ/mol)
- O=C([O-])CC1COC(=O)C1O: O; 1395.7
- O=C(O)[CH-]C1COC(=O)C1O: C; 1477.0
- O=C(O)CC1COC(=O)[C-]1O: C; 1489.0

**OC1CC(C2CC2)CO1**

- [O-]C1CC(C2CC2)CO1: O; 1529.9

**CC(=O)CN(Cc1ccccc1)C(=O)O**

- CC(=O)CN(Cc1ccccc1)C(=O)[O-]: O; 1398.5
- CC(=O)[CH-]N(Cc1ccccc1)C(=O)O: C; 1469.9
- [CH2-]C(=O)CN(Cc1ccccc1)C(=O)O: C; 1490.3

**COC(=O)C=COC(C)=O**

- [CH2-]C(=O)OC=CC(=O)OC: C; 1474.4

**C[Si](C)(C)C(N)(C#N)CCO**

- C[Si](C)(C)C(N)(C#N)CC[O-]: O; 1486.8
- C[Si](C)(C)C([NH-])(C#N)CCO: N; 1505.8

**CC(=O)N1CCC(c2ccccc2)C1**

- [CH2-]C(=O)N1CCC(c2ccccc2)C1: C; 1561.9

**c1ccc(Cc2ccc(-c3ccccc3)[nH]2)cc1**

- c1ccc(Cc2ccc(-c3ccccc3)[n-]2)cc1: N; 1445.8

**OCc1cc(Cl)c2[nH]cnc2c1**

- OCc1cc(Cl)c2[n-]cnc2c1: N; 1393.2
- [O-]Cc1cc(Cl)c2[nH]cnc2c1: O; 1530.9

**CC1COCCC1S(C)(=O)=O**

- [CH2-]S(=O)(=O)C1CCOCC1C: C; 1516.7
- CC1COCC[C-]1S(C)(=O)=O: C; 1526.6